## Bonds broken and formed (computed, isolated molecules, 298.15 K, bond dissociation enthalpies in kJ/mol, machine-learned potential, ±2 kJ/mol)

COC(=O)c1c[nH]c(C(N)=O)n1 + ClCl (chlorine) → NC(=O)c1nc(Cl)c[nH]1 + COC(=O)Cl; broken C-C in COC(=O)c1c[nH]c(C(N)=O)n1 469.3, Cl-Cl in ClCl (chlorine) 242.0; formed C-Cl in NC(=O)c1nc(Cl)c[nH]1 418.3, C-Cl in COC(=O)Cl 359.7; ΔH 711.3 - 778.0 = -66.7 kJ/mol